Bond dissociation enthalpies (computed, isolated molecules, 298.15 K, ±0.6 kcal/mol):

O=[N+]([O-])c1nc(C2CC2)c[nH]1

bond  radicals formed                         bond dissociation enthalpy (kcal/mol)
C-N   O=[N+][O-] + [c]1nc(C2CC2)c[nH]1        72.4
N-H   O=[N+]([O-])C1=NC(C2CC2)=C[N]1 + [H]    92.9
C-H   O=[N+]([O-])c1nc([C]2CC2)c[nH]1 + [H]   99.9
C-H   O=[N+]([O-])c1nc(C2[CH]C2)c[nH]1 + [H]  107.0
C-C   O=[N+]([O-])c1n[c]c[nH]1 + [CH]1CC1     119.1
C-H   O=[N+]([O-])c1nc(C2CC2)[c][nH]1 + [H]   120.4

CC(C)c1cccc(C(=O)NCC(C)(C)C)c1

bond  radicals formed                           bond dissociation enthalpy (kcal/mol)
C-C   [CH3] + C[CH]c1cccc(C(=O)NCC(C)(C)C)c1    76.7
C-C   [CH2]NC(=O)c1cccc(C(C)C)c1 + C[C](C)C     81.1
C-H   C[C](C)c1cccc(C(=O)NCC(C)(C)C)c1 + [H]    86.9
C-C   C[C](C)CNC(=O)c1cccc(C(C)C)c1 + [CH3]     88.4
C-H   CC(C)c1cccc(C(=O)N[CH]C(C)(C)C)c1 + [H]   94.0
C-N   CC(C)c1cccc(C([NH])=O)c1 + [CH2]C(C)(C)C  95.9
C-N   CC(C)c1cccc([C]=O)c1 + CC(C)(C)C[NH]      96.2
C-C   C[CH]C + CC(C)(C)CNC(=O)c1c[c]ccc1        101.1
C-C   CC(C)c1c[c]ccc1 + CC(C)(C)CN[C]=O         101.1
C-H   [CH2]C(C)c1cccc(C(=O)NCC(C)(C)C)c1 + [H]  101.6
C-H   [CH2]C(C)(C)CNC(=O)c1cccc(C(C)C)c1 + [H]  102.1
N-H   CC(C)c1cccc(C(=O)[N]CC(C)(C)C)c1 + [H]    105.5
C-H   CC(C)c1[c]c(C(=O)NCC(C)(C)C)ccc1 + [H]    109.9
C-H   CC(C)c1cc[c]c(C(=O)NCC(C)(C)C)c1 + [H]    110.8
C-H   CC(C)c1[c]ccc(C(=O)NCC(C)(C)C)c1 + [H]    112.3
C-H   CC(C)c1c[c]cc(C(=O)NCC(C)(C)C)c1 + [H]    112.6